# Calculated enthalpies of isomers of C4H9NS (isolated molecules, 298.15 K, from a machine-learned potential, ±0.7 kJ/mol)

isomer	enthalpy above the lowest of these (kJ/mol)
CN(C)/C=C/S	0
CN(C)/C=C\S	9